**Computed reaction energies (isolated molecules, 298.15 K, ±0.7 kcal/mol)**

| reaction | heat of reaction (kcal/mol) |
| --- | --- |
| C#CCOC(=O)c1cccc(S)c1 + hydrogen, [H][H] -> C=CCOC(=O)c1cccc(S)c1 | -43.0 |
| C#CCOC(=O)c1cccc(S)c1 + chlorine, ClCl -> C#CC(Cl)OC(=O)c1cccc(S)c1 + hydrogen chloride, Cl | -26.3 |
| C#CCOC(=O)c1cccc(S)c1 + chlorine, ClCl -> C#CCOC(=O)c1ccc(Cl)c(S)c1 + hydrogen chloride, Cl | -29.0 |
| C#CCOC(=O)c1cccc(S)c1 + methane, C -> acetylene, C#C + CCOC(=O)c1cccc(S)c1 | 2.2 |
| C#CCOC(=O)c1cccc(S)c1 + chlorine, ClCl -> C#CCOC(=O)c1cc(S)ccc1Cl + hydrogen chloride, Cl | -23.5 |
| C#CCOC(=O)c1cccc(S)c1 + water, O -> hydroxymethylacetylene, C#CCO + O=C(O)c1cccc(S)c1 | 3.3 |
| C#CCOC(=O)c1cccc(S)c1 + nitric acid, O[N+](=O)[O-] -> C#CCOC(=O)c1cccc(S)c1[N+](=O)[O-] + water, O | -21.7 |
| C#CCOC(=O)c1cccc(S)c1 + nitric acid, O[N+](=O)[O-] -> C#CCOC(=O)c1ccc([N+](=O)[O-])c(S)c1 + water, O | -25.9 |
| CCC(C)C1CC1 + methane, C -> propane, CCC + ethylcyclopropane, CCC1CC1 | 4.2 |
| CCC(C)C1CC1 + hydrogen, [H][H] -> CCCC(C)CC | -35.1 |
| CCC(C)C1CC1 + methane, C -> methylcyclopropane, CC1CC1 + butane, CCCC | 4.4 |
| CCC(C)C1CC1 + chlorine, ClCl -> CCC(C)(Cl)C1CC1 + hydrogen chloride, Cl | -33.3 |
| CCC(C)C1CC1 + chlorine, ClCl -> CCC(C)C1(Cl)CC1 + hydrogen chloride, Cl | -31.0 |
| CCC(C)C1CC1 + hydrogen, [H][H] -> CCC(C)C(C)C | -35.5 |